# Bond strengths (calculated, isolated molecules, 298.15 K, from a machine-learned potential, ±0.02 eV)

## CS(=O)(=O)c1nc(Br)co1

bond: radicals formed, bond dissociation enthalpy (eV)
C-H: CS(=O)(=O)c1nc(Br)[c]o1 + [H] (hydrogen atom), 5.366
C-H: [CH2]S(=O)(=O)c1nc(Br)co1 + [H] (hydrogen atom), 4.566
C-Br: CS(=O)(=O)c1n[c]co1 + [Br] (bromine atom), 3.694
C-S: C[S](=O)=O + Brc1co[c]n1, 3.498
C-S: [CH3] (methyl radical) + O=[S](=O)c1nc(Br)co1, 3.327

## Oc1ncoc1Cl

C-H: Oc1n[c]oc1Cl + [H] (hydrogen atom), 5.174
C-O: [OH] (hydroxyl radical) + Clc1[c]nco1, 5.131
C-Cl: Oc1[c]ocn1 + [Cl] (chlorine atom), 4.443
O-H: [O]c1ncoc1Cl + [H] (hydrogen atom), 3.515